# Computed enthalpies of isomers (isolated molecules, 298.15 K)

## C12H11ClO2 (±0.03 eV)

isomer	enthalpy above the lowest of these (eV)
O=C[C@@H]1CC[C@H](c2ccc(Cl)cc2)C1=O	0.000
C=C(C)C(=O)CC(=O)c1ccc(Cl)cc1	0.248
O=C(CC(=O)C1CC1)c1ccc(Cl)cc1	0.571
C=C/C=C(\CCl)C(=O)Oc1ccccc1	0.617
Cl[C@@H](Cc1ccco1)Oc1ccccc1	0.642
C=C/C=C(/C(=O)CO)c1ccc(Cl)cc1	0.853

## C16H20OS2 (±0.013 eV)

isomer	enthalpy above the lowest of these (eV)
O[C@@H]1CCCCC[C@@H](Cc2csc3ccccc23)S1	0.000
O[C@@H]1CCCCC[C@H](Cc2csc3ccccc23)S1	0.063

## C15H23N (±0.03 eV)

isomer	enthalpy above the lowest of these (eV)
CC(C)(C)[C@@H]1CCC[C@H](c2ccccc2)N1	0.000
CC(C)[C@@H]1CCC[C@H](Cc2ccccc2)N1	0.064
CC(C)(C)C1CCN(c2ccccc2)CC1	0.273
CC(C)N1CCC(Cc2ccccc2)CC1	0.321
CC(C)C1CCN(Cc2ccccc2)CC1	0.337

## C16H31P (±0.012 eV)

isomer	enthalpy above the lowest of these (eV)
CP(C)[C@@]1(C(C)(C)C)CCCC[C@@H]2CCC[C@H]21	0.000
CP(C)[C@@]1(C(C)(C)C)CCCC[C@H]2CCC[C@@H]21	0.053
CP(C)[C@@]1(C(C)(C)C)CCCC[C@H]2CCC[C@H]21	0.167
CP(C)[C@@]1(C(C)(C)C)CCCC[C@@H]2CCC[C@@H]21	0.247

## C3H2BrNOS (±0.014 eV)

isomer	enthalpy above the lowest of these (eV)
Oc1csc(Br)n1	0.000
Sc1cc(Br)on1	1.524

## C8H13N (±0.008 eV)

isomer	enthalpy above the lowest of these (eV)
N/C=C/C=C/C1CCC1	0.000
N/C=C\C=C\C1CCC1	0.013
N/C=C/C=C\C1CCC1	0.045
N/C=C\C=C/C1CCC1	0.059

## C4H8N4 (±0.016 eV)

isomer	enthalpy above the lowest of these (eV)
CN(C)c1nc[nH]n1	0.000
NCn1nccc1N	0.019
CNCc1nnc[nH]1	0.209
CCn1cc(N)nn1	0.403
CC(C)n1ncnn1	0.515
Cn1cc(CN)nn1	0.614
CC(C)n1cnnn1	0.670
CN(C)c1c[nH]nn1	0.912

## C11H23NSi (±0.01 eV)

isomer	enthalpy above the lowest of these (eV)
C[Si](C)(C)[C@@H]1CN[C@H]2CCCC[C@H]21	0.000
C[Si](C)(C)[C@@H]1CN[C@@H]2CCCC[C@@H]12	0.013
C[Si](C)(C)[C@@H]1CN[C@@H]2CCCC[C@H]12	0.041
C[Si](C)(C)[C@@H]1CN[C@H]2CCCC[C@@H]21	0.096